**Calculated geometry (gas phase, Å, at the energy minimum)**

14
C5H4BrClN2S
N 0.792 0.338 2.376
S -0.990 0.171 -1.729
H -0.389 -1.273 -3.457
C -0.018 -1.163 -2.441
H 1.967 -1.194 1.685
H 1.036 -0.904 -2.452
H -0.166 -2.083 -1.886
Cl -0.691 2.276 3.261
C -0.295 0.237 -0.133
C -0.183 1.175 2.047
N 0.685 -0.607 0.192
C 1.173 -0.508 1.426
C -0.776 1.178 0.792
Br -2.146 2.357 0.320

Structure: CSc1ncnc(Cl)c1Br

21
C9H8N2OS
C -1.865 1.644 1.593
H 2.349 -1.628 -2.991
N -1.276 -1.767 0.466
C -1.093 -0.423 0.636
H -2.857 -0.250 1.846
H -0.686 3.394 1.185
C -2.027 0.293 1.412
S 2.275 0.220 -1.462
O -2.722 2.403 2.323
C -0.001 0.256 0.056
C -0.774 2.331 1.016
C 0.894 -0.546 -0.711
H 0.975 2.174 -0.180
C 3.033 -1.194 -2.269
N 0.712 -1.838 -0.870
C 0.140 1.647 0.261
C -0.378 -2.374 -0.263
H -0.505 -3.439 -0.411
H -3.422 1.844 2.669
H 3.313 -1.943 -1.535
H 3.916 -0.805 -2.770

Structure: CSc1ncnc2cc(O)ccc12

35
C11H14N6O2S2
S 3.828 -0.091 -1.793
C -3.528 1.305 0.225
C -1.085 0.479 -0.221
H -1.555 -0.958 1.118
H -6.065 -0.104 2.469
H -5.695 1.611 2.137
C 0.307 -1.483 0.544
O -0.148 0.981 -1.015
C 4.744 0.009 -0.209
H 1.345 -0.314 -0.796
H 5.590 -0.677 -0.274
S -4.009 0.092 1.374
N -4.353 2.253 -0.142
N -0.624 2.146 -1.698
H 4.145 -2.464 -1.588
N -0.820 -0.629 0.511
N 1.340 -1.165 -0.256
C 3.280 -1.801 -1.563
C -5.693 0.604 1.733
H 5.123 1.026 -0.148
C -3.884 3.175 -1.055
C 2.539 -1.987 -0.245
H 4.268 -2.363 0.965
C 3.433 -1.658 0.956
H 2.862 -1.811 1.870
H 3.241 0.369 1.097
H -6.293 0.566 0.830
C -1.854 2.269 -1.248
N -2.717 3.258 -1.628
N 3.980 -0.310 0.965
H -4.608 3.934 -1.320
O 0.266 -2.447 1.282
C -2.219 1.259 -0.314
H 2.223 -3.027 -0.156
H 2.636 -2.044 -2.407

Structure: CSc1ncnc2noc(NC(=O)N[C@@H]3CNCSC3)c12

35
C13H15N5OS
C 0.343 1.370 0.141
C 2.262 -0.892 -1.753
H -0.869 -4.220 0.844
C 0.059 -2.054 -1.363
N -2.774 2.775 0.901
H 4.557 -3.592 2.344
C 1.388 -1.867 -1.024
H 0.740 1.079 1.105
S 3.503 -2.467 0.590
H 3.078 1.087 -1.568
H 3.311 -4.634 1.610
H -4.040 4.205 1.742
N -1.653 2.385 -0.949
H 1.859 -0.736 -2.756
N -0.768 -2.885 -0.716
H -3.359 2.980 2.848
C 3.542 -3.633 1.957
H -0.365 -1.507 -2.198
H 0.588 1.456 -1.926
C 1.835 -2.624 0.072
H -3.668 3.417 -2.331
C -0.225 -3.541 0.300
H 2.834 -3.340 2.725
C -3.786 3.158 1.868
C -2.779 2.869 -0.443
C 1.032 1.152 -0.983
H 2.740 0.317 -0.021
C -3.870 3.425 -1.251
O -4.901 3.854 -0.782
N 1.036 -3.460 0.732
H -4.680 2.558 1.728
H 3.265 -1.307 -1.871
N -1.623 2.213 1.301
C -0.972 1.992 0.156
C 2.357 0.466 -1.031

Structure: CSc1ncncc1CC/C=C/c1nc(C=O)n(C)n1

35
C13H15N5OS
H -2.565 -2.010 -0.767
C 1.938 1.877 -0.317
H 0.381 2.552 0.983
H -1.806 0.164 3.435
H 1.175 3.821 0.049
N -1.279 -0.843 -1.863
H 1.037 -0.844 -4.957
C -1.918 1.073 -0.070
H 1.456 -3.692 2.170
H -2.192 1.820 0.667
H 0.662 -3.221 3.699
N 0.689 -1.796 2.173
C -0.721 0.364 -1.966
S 0.377 0.664 -3.301
C -0.317 2.732 -1.050
H 0.717 -1.708 -3.431
O -1.618 -1.787 3.953
C 2.168 0.647 0.160
C 0.362 -0.940 -4.111
C -1.268 -0.791 3.361
H -0.323 -3.619 2.288
H -1.054 3.503 -0.823
C 0.802 2.796 0.011
H 3.015 0.092 -0.222
N 1.630 -1.409 1.301
N -2.497 -0.127 0.057
N 0.309 0.338 1.832
C 0.613 -3.176 2.615
C -0.096 -0.746 2.478
C 1.367 -0.110 1.112
H 0.087 2.960 -2.037
H -0.638 -1.188 -4.452
C -0.997 1.393 -1.053
C -2.127 -1.023 -0.850
H 2.631 2.236 -1.070

Structure: CSc1ncncc1CC/C=C\c1nc(C=O)n(C)n1

18
C6H7N3OS
N 0.196 1.722 -0.537
H 0.236 1.489 -3.178
H 1.896 1.513 -2.555
C -0.299 -1.732 0.845
H -0.737 -3.373 2.102
N -0.666 0.455 1.735
S 0.727 -0.491 -1.891
C -0.794 -2.290 2.146
C 1.118 0.889 -2.981
H -0.234 3.422 0.547
N -0.663 1.786 1.691
C -0.257 -0.247 0.689
H -0.198 -1.905 2.972
H -1.818 -1.966 2.326
O 0.064 -2.434 -0.078
C -0.233 2.341 0.565
H 1.469 0.427 -3.901
C 0.191 0.394 -0.499

Structure: CSc1ncnnc1C(C)=O